Geometry (calculated, isolated molecules, Å, at the energy minimum)

28
C11H12N2O3
O 2.04 -0.23 0.80
C 0.39 1.00 1.93
N 0.91 3.15 2.90
C 0.07 0.40 -1.22
H -3.80 -0.54 -3.15
H 2.53 -3.40 -0.19
H -3.25 -1.55 -1.02
O 1.78 4.00 3.03
C 2.57 -1.40 0.35
H -2.73 0.40 -4.01
N -2.83 -0.37 -3.36
C 0.67 -0.24 1.15
H -0.62 1.13 2.30
H -1.71 -1.53 0.90
C -1.45 -0.99 0.00
C 1.29 1.96 2.16
H 0.88 -2.70 0.28
H 2.32 1.96 1.85
C -0.25 -0.29 -0.05
H 0.47 -1.10 1.79
H 3.63 -1.28 0.17
H 1.01 0.94 -1.28
H -0.52 0.91 -3.21
O -0.23 3.24 3.34
C -2.00 -0.31 -2.25
C -0.79 0.39 -2.31
C -2.32 -1.00 -1.08
C 1.94 -2.56 0.15
SMILES: C=CO[C@@H](/C=C/[N+](=O)[O-])c1ccc(N)cc1

23
C7H14OSi
H 0.56 1.35 -1.42
C -0.16 -0.61 0.33
H -1.86 -3.62 -0.02
C -1.33 -1.52 -0.01
H 2.86 -1.01 -0.93
H -0.16 -3.30 -0.39
H 0.34 4.41 -0.68
H -1.50 3.71 -2.02
H -1.29 1.14 0.99
H -1.60 -1.35 -1.05
H -1.70 3.66 0.38
H 0.18 -0.82 1.35
O 0.89 -0.93 -0.57
C -1.00 -2.99 0.22
H 1.88 0.55 1.55
H -2.18 -1.22 0.60
C 2.56 0.10 0.84
H 3.62 0.25 0.98
C -0.57 0.84 0.24
C 2.16 -0.61 -0.21
C -0.16 1.70 -0.70
Si -0.78 3.45 -0.76
H -0.74 -3.17 1.27
SMILES: C=CO[C@@H](/C=C/[SiH3])CC

23
C7H14OSi
H -1.58 1.39 1.61
C 0.87 0.47 1.21
H 0.72 1.86 -1.91
H 0.34 -2.04 -1.92
H 1.27 -3.51 -0.26
H 0.93 -2.31 1.10
C -2.85 0.37 0.19
H 2.69 1.42 1.06
C 1.85 1.02 0.49
H -0.73 -0.95 1.25
H -3.61 1.15 0.17
H 2.23 -0.01 -2.07
H 0.93 0.45 2.29
H -2.78 -0.07 -0.80
O -0.22 -0.54 -0.70
C -1.51 0.95 0.61
C -0.40 -0.09 0.64
C 0.35 -1.77 -0.87
H -3.18 -0.40 0.89
Si 1.94 1.25 -1.36
H 3.06 2.17 -1.61
C 0.87 -2.56 0.06
H -1.19 1.75 -0.07
SMILES: C=CO[C@@H](/C=C\[SiH3])CC

23
C7H12O3Si
C -0.24 -0.94 2.53
O 2.45 2.24 1.00
H -0.59 -3.11 -2.66
H -2.33 -3.73 -1.11
O 1.64 3.73 -0.47
C 0.54 0.32 0.10
O -0.46 0.87 0.95
Si -1.77 -2.62 -1.91
H -1.96 -0.71 -0.19
H 0.41 -1.57 1.94
H 0.80 -1.30 -1.35
H 0.16 1.94 -1.26
H 1.68 1.10 -1.55
C 1.77 2.49 0.03
H 1.38 -0.02 0.71
C 1.01 1.47 -0.77
H -1.39 0.82 2.72
H -0.53 -1.29 3.51
H 2.19 4.30 0.08
H -2.81 -2.18 -2.86
C 0.03 -0.81 -0.75
C -0.71 0.23 2.12
C -1.24 -1.23 -0.82
SMILES: C=CO[C@@H](/C=C/[SiH3])CC(=O)O

23
C7H12O3Si
H -1.75 -1.78 1.24
H 0.89 4.19 1.78
H -1.34 0.34 1.02
H 2.92 -1.93 -1.99
O 0.75 3.73 0.94
C -0.51 0.32 0.32
H -2.10 -1.60 -1.83
C 1.52 -1.16 0.17
H 1.49 -0.06 -2.38
O -0.02 2.19 2.36
H 0.56 -2.28 -2.20
H -2.76 -2.86 0.13
C 0.64 -0.46 0.90
H 0.76 1.77 -0.67
C 0.20 2.54 1.23
C -2.10 -2.01 0.25
Si 1.59 -1.35 -1.68
O -0.96 -0.23 -0.92
H 2.30 -1.66 0.74
C -1.76 -1.33 -0.84
C -0.11 1.75 -0.01
H 0.73 -0.40 1.97
H -0.92 2.26 -0.53
SMILES: C=CO[C@@H](/C=C\[SiH3])CC(=O)O

24
C7H14O2Si
H -1.01 -2.35 -0.36
H 0.86 -2.38 -2.12
H 1.90 1.89 -1.55
C -0.16 -2.01 -2.30
H 3.36 1.65 0.35
C -0.75 -1.50 -1.00
C 0.19 -0.60 -0.21
C -0.85 1.10 1.34
H 0.20 -0.23 -2.95
O -0.16 -1.04 -3.33
H -1.84 0.33 3.74
C -0.46 -0.14 1.07
H -0.63 -0.94 1.78
Si -1.70 1.55 2.92
H -0.92 2.56 3.67
H -0.66 1.86 0.59
H 1.10 -1.16 0.02
H 2.27 0.35 1.10
H -1.68 -0.96 -1.21
C 1.69 1.18 -0.77
H -3.04 2.12 2.66
O 0.55 0.49 -1.06
H -0.75 -2.84 -2.67
C 2.48 1.04 0.29
SMILES: C=CO[C@@H](/C=C/[SiH3])CCO